Geometry and vibrations, calculated (isolated molecules, Å, at the energy minimum):

O=C[C@H]1CC[C@@H]2NC[C@H]2C1, C8H13NO:

23
O=C[C@H]1CC[C@@H]2NC[C@H]2C1
O -1.1697 1.0558 3.2333
C -1.5317 1.3201 2.1126
C -1.1165 0.5687 0.8762
C -0.5215 1.5860 -0.1304
C -0.0348 0.9592 -1.4516
C 0.8837 -0.1508 -1.0144
N 1.3960 -1.2696 -1.8395
C 1.2907 -2.1322 -0.6173
C 0.1723 -1.1809 -0.1563
C -0.2088 -0.6308 1.1937
H -2.2082 2.1782 1.9339
H -2.0464 0.1901 0.4306
H 0.3272 2.0852 0.3468
H -1.2664 2.3583 -0.3308
H 0.4536 1.7195 -2.0627
H -0.8708 0.5488 -2.0209
H 1.6991 0.2874 -0.4179
H 2.3408 -1.1406 -2.1794
H 1.0442 -3.1730 -0.8129
H 2.1735 -2.0661 0.0262
H -0.7303 -1.4803 -0.6965
H 0.6682 -0.2949 1.7498
H -0.7441 -1.3378 1.8275

Harmonic vibrations (cm^-1): 72, 120, 205, 209, 283, 328, 338, 380, 411, 484, 532, 630, 719, 773, 812, 832, 881, 929, 942, 959, 966, 985, 1022, 1046, 1062, 1088, 1139, 1145, 1163, 1176, 1198, 1230, 1248, 1268, 1283, 1288, 1306, 1339, 1349, 1363, 1370, 1388, 1421, 1425, 1441, 1490, 1499, 1505, 1520, 1777, 2904, 2943, 2990, 3015, 3023, 3034, 3042, 3052, 3075, 3094, 3101, 3113, 3515
Zero-point energy: 127.6 kcal/mol
Entropy at 298.15 K (vibrations below 60 cm^-1 counted as 60): 384.1 J/(mol K)
Rotational constants (GHz): 2.842, 0.882, 0.718

O=C[C@H]1CC[C@@H]2NCO[C@@]12Cl, C7H10ClNO2:

21
O=C[C@H]1CC[C@@H]2NCO[C@@]12Cl
O 0.9159 -2.7209 -0.3732
C -0.0650 -2.1588 -0.7938
C -0.8950 -1.1726 0.0034
C -0.4898 -1.0586 1.5051
C 0.2761 0.2902 1.7144
C 0.6219 0.6269 0.2850
N 0.9741 1.9055 -0.3070
C 0.7278 1.6126 -1.7070
O -0.2863 0.5249 -1.7985
C -0.6081 0.2344 -0.5029
Cl -2.0372 1.2863 0.0052
H -0.4150 -2.3295 -1.8242
H -1.9415 -1.4395 -0.1371
H 0.1522 -1.9008 1.7535
H -1.3731 -1.1030 2.1361
H 1.1513 0.1630 2.3449
H -0.3717 1.0434 2.1568
H 1.3867 -0.0884 -0.0414
H 0.3038 2.5993 0.0068
H 0.3552 2.4784 -2.2451
H 1.6180 1.2074 -2.1810

Harmonic vibrations (cm^-1): 59, 86, 150, 200, 228, 252, 255, 316, 372, 428, 519, 547, 646, 664, 688, 707, 818, 846, 851, 895, 929, 939, 987, 1015, 1040, 1065, 1079, 1143, 1161, 1194, 1205, 1224, 1244, 1268, 1273, 1319, 1339, 1344, 1353, 1392, 1414, 1417, 1482, 1489, 1514, 1528, 1776, 2969, 3012, 3085, 3089, 3090, 3094, 3134, 3149, 3159, 3503
Zero-point energy: 107.1 kcal/mol
Entropy at 298.15 K (vibrations below 60 cm^-1 counted as 60): 407.8 J/(mol K)
Rotational constants (GHz): 1.367, 0.919, 0.815

O=C[C@H]1CCC[C@H](C(=O)Nc2cccc(Cl)c2)[C@@H]1OC(F)(F)F, C15H15ClF3NO3:

38
O=C[C@H]1CCC[C@H](C(=O)Nc2cccc(Cl)c2)[C@@H]1OC(F)(F)F
O 1.4556 2.2291 2.1320
C 0.5195 2.1129 2.8883
C -0.5567 1.0639 2.7689
C -1.9530 1.6905 2.8485
C -2.2937 2.4646 1.5791
C -2.1589 1.5790 0.3445
C -0.7437 1.0253 0.2493
C -0.5492 0.1597 -0.9877
O -1.4752 -0.3350 -1.5953
N 0.7714 -0.0063 -1.3140
C 1.3336 -0.8354 -2.2972
C 0.5773 -1.6575 -3.1330
C 1.2322 -2.4540 -4.0662
C 2.6153 -2.4505 -4.1894
C 3.3455 -1.6222 -3.3485
Cl 5.0726 -1.5886 -3.4706
C 2.7261 -0.8176 -2.4081
C -0.3753 0.2347 1.5056
O -1.2644 -0.9040 1.5859
C -0.6680 -2.0833 1.7880
F 0.0599 -2.0989 2.9176
F -1.5979 -3.0127 1.8828
F 0.1672 -2.4159 0.7993
H 0.4095 2.7940 3.7514
H -0.4184 0.4071 3.6349
H -2.0106 2.3366 3.7267
H -2.6785 0.8893 2.9925
H -3.3078 2.8566 1.6513
H -1.6283 3.3289 1.4821
H -2.3865 2.1391 -0.5616
H -2.8643 0.7490 0.3882
H -0.0345 1.8561 0.2013
H 1.4322 0.4991 -0.7473
H -0.4951 -1.6669 -3.0478
H 0.6456 -3.0926 -4.7111
H 3.1204 -3.0699 -4.9144
H 3.3238 -0.1846 -1.7661
H 0.6526 -0.1194 1.4400

Harmonic vibrations (cm^-1): 12, 22, 31, 44, 57, 73, 76, 105, 126, 138, 160, 174, 188, 212, 232, 246, 260, 278, 300, 357, 389, 397, 433, 439, 448, 465, 484, 512, 559, 567, 580, 602, 631, 645, 676, 691, 694, 706, 744, 797, 802, 812, 867, 868, 871, 886, 895, 919, 921, 950, 987, 1000, 1002, 1013, 1041, 1061, 1078, 1096, 1101, 1123, 1129, 1164, 1173, 1185, 1187, 1196, 1232, 1256, 1263, 1287, 1298, 1320, 1328, 1336, 1338, 1348, 1356, 1366, 1384, 1394, 1412, 1422, 1431, 1440, 1492, 1497, 1507, 1520, 1570, 1638, 1647, 1766, 1768, 2934, 3016, 3026, 3046, 3051, 3066, 3088, 3096, 3096, 3114, 3187, 3196, 3220, 3260, 3610
Zero-point energy: 180.8 kcal/mol
Entropy at 298.15 K (vibrations below 60 cm^-1 counted as 60): 631.6 J/(mol K)
Rotational constants (GHz): 0.375, 0.128, 0.122

O=C[C@H]1CCC[C@H](C(=O)OCCO)[C@@H]1/C=N/O, C11H17NO5:

34
O=C[C@H]1CCC[C@H](C(=O)OCCO)[C@@H]1/C=N/O
O 2.5656 -1.2967 2.2641
C 3.0054 -1.3264 1.1409
C 2.4256 -0.5864 -0.0410
C 2.3013 -1.5373 -1.2347
C 1.1966 -2.5590 -0.9964
C -0.1348 -1.8643 -0.7427
C -0.0421 -0.9056 0.4419
C -1.3826 -0.2445 0.6790
O -2.4211 -0.5980 0.1696
O -1.3031 0.7566 1.5673
C -2.5068 1.5230 1.7612
C -2.6881 2.5769 0.6912
O -3.1316 2.0820 -0.5649
C 1.1072 0.1142 0.3026
C 0.8160 1.2085 -0.6842
N -0.3743 1.3357 -1.1050
O -0.5762 2.4444 -1.9134
H 3.9094 -1.9216 0.9094
H 3.1774 0.1752 -0.2858
H 2.0736 -0.9539 -2.1294
H 3.2590 -2.0313 -1.4118
H 1.1121 -3.2240 -1.8558
H 1.4544 -3.1865 -0.1368
H -0.9206 -2.5924 -0.5498
H -0.4355 -1.3040 -1.6294
H 0.1733 -1.4797 1.3490
H -3.3636 0.8532 1.8090
H -2.3664 2.0100 2.7227
H -1.7415 3.1082 0.5606
H -3.4323 3.2909 1.0493
H -3.0500 1.1202 -0.5495
H 1.2405 0.5977 1.2744
H 1.5968 1.9170 -0.9582
H -1.5438 2.4978 -1.9032

Harmonic vibrations (cm^-1): 60, 75, 95, 101, 118, 131, 144, 147, 161, 171, 220, 230, 253, 290, 294, 326, 337, 368, 413, 452, 463, 474, 487, 535, 553, 624, 637, 701, 723, 762, 814, 835, 856, 880, 897, 911, 927, 949, 954, 994, 1008, 1032, 1046, 1072, 1083, 1102, 1117, 1120, 1133, 1163, 1189, 1213, 1245, 1266, 1282, 1286, 1298, 1303, 1312, 1340, 1345, 1347, 1377, 1382, 1391, 1396, 1404, 1417, 1419, 1471, 1487, 1488, 1491, 1497, 1506, 1514, 1718, 1764, 1778, 2911, 2996, 3016, 3028, 3035, 3036, 3045, 3060, 3069, 3079, 3085, 3088, 3101, 3113, 3144, 3683, 3732
Zero-point energy: 177.8 kcal/mol
Entropy at 298.15 K (vibrations below 60 cm^-1 counted as 60): 537.1 J/(mol K)
Rotational constants (GHz): 0.815, 0.327, 0.307

O=C[C@H]1CCC[C@H](C(=O)OCCO)[C@@H]1/C=N\O, C11H17NO5:

34
O=C[C@H]1CCC[C@H](C(=O)OCCO)[C@@H]1/C=N\O
O -3.5244 1.1423 2.4908
C -2.3303 0.9639 2.4720
C -1.5678 0.4344 1.2826
C -2.4783 0.2596 0.0740
C -1.7056 -0.1977 -1.1564
C -0.5818 0.7775 -1.4821
C 0.3797 0.9227 -0.2956
C 1.1434 -0.3679 -0.0937
O 1.0811 -1.0882 0.8749
O 1.9100 -0.6286 -1.1610
C 2.6221 -1.8737 -1.1333
C 1.7300 -3.0305 -1.4998
O 1.2934 -2.8386 -2.8352
C -0.3765 1.3600 0.9721
C 0.5689 1.4865 2.1321
N 1.3351 2.4788 2.3717
O 1.1830 3.4861 1.4000
H -1.7238 1.1941 3.3673
H -1.1561 -0.5349 1.5868
H -2.9655 1.2154 -0.1363
H -3.2752 -0.4405 0.3207
H -2.3794 -0.2836 -2.0090
H -1.2881 -1.1951 -0.9848
H -1.0057 1.7616 -1.6958
H -0.0256 0.4576 -2.3614
H 1.1212 1.6884 -0.5301
H 3.4080 -1.7583 -1.8741
H 3.0498 -2.0295 -0.1452
H 0.8881 -3.0808 -0.8072
H 2.3152 -3.9499 -1.4016
H 0.6593 -3.5235 -3.0502
H -0.7651 2.3583 0.7533
H 0.6727 0.6737 2.8389
H 1.7881 4.1604 1.7159

Harmonic vibrations (cm^-1): 20, 40, 45, 54, 71, 89, 121, 125, 159, 175, 196, 222, 239, 254, 280, 285, 353, 370, 383, 405, 419, 444, 488, 525, 548, 625, 643, 697, 704, 786, 821, 845, 865, 878, 892, 904, 908, 921, 939, 966, 1007, 1050, 1060, 1075, 1088, 1100, 1119, 1125, 1138, 1156, 1203, 1216, 1244, 1246, 1253, 1278, 1291, 1299, 1313, 1336, 1340, 1342, 1350, 1374, 1384, 1398, 1403, 1404, 1426, 1434, 1465, 1484, 1489, 1495, 1504, 1522, 1702, 1772, 1774, 2922, 3016, 3018, 3021, 3039, 3041, 3049, 3072, 3073, 3084, 3089, 3100, 3110, 3153, 3189, 3845, 3863
Zero-point energy: 177.3 kcal/mol
Entropy at 298.15 K (vibrations below 60 cm^-1 counted as 60): 564.4 J/(mol K)
Rotational constants (GHz): 0.666, 0.312, 0.254

O=C[C@H]1CCC[C@H](/C=N/[C@]2(NC(=O)c3cnncn3)COCN2)C1, C15H20N6O3:

44
O=C[C@H]1CCC[C@H](/C=N/[C@]2(NC(=O)c3cnncn3)COCN2)C1
O 4.1896 2.4950 -0.0277
C 3.7999 2.7340 -1.1448
C 2.4022 2.4792 -1.6530
C 2.4635 1.7367 -2.9928
C 2.8821 0.2827 -2.8018
C 1.9535 -0.4319 -1.8264
C 1.9393 0.2787 -0.4812
C 1.0355 -0.3557 0.5283
N 0.3034 -1.3533 0.2397
C -0.6194 -1.8795 1.2392
N -1.9104 -1.2385 1.0373
C -2.1457 0.0362 1.3783
O -1.3735 0.7485 2.0053
C -3.4822 0.5637 0.9306
C -3.8669 1.8636 1.2623
N -5.0316 2.3624 0.8672
N -5.8375 1.5866 0.1402
C -5.4321 0.3551 -0.1485
N -4.2756 -0.2126 0.2113
C -0.1937 -1.8488 2.7367
O 0.2360 -3.1693 3.0080
C -0.6516 -3.9631 2.2414
N -0.7876 -3.3002 0.9606
C 1.5305 1.7513 -0.6371
H 4.4841 3.1857 -1.8892
H 1.9898 3.4786 -1.8380
H 1.4740 1.7716 -3.4540
H 3.1478 2.2502 -3.6719
H 3.9078 0.2428 -2.4213
H 2.8853 -0.2300 -3.7642
H 2.2556 -1.4707 -1.6939
H 0.9373 -0.4544 -2.2285
H 2.9481 0.2679 -0.0539
H 1.0180 0.1213 1.5096
H -2.5716 -1.7115 0.4401
H -3.2253 2.5027 1.8497
H -6.1156 -0.2386 -0.7379
H -1.0591 -1.5888 3.3517
H 0.6194 -1.1669 2.9536
H -1.6252 -4.0034 2.7398
H -0.2433 -4.9632 2.1368
H -0.0289 -3.5621 0.3443
H 1.5832 2.2561 0.3280
H 0.4908 1.7918 -0.9737

Harmonic vibrations (cm^-1): 14, 17, 36, 47, 60, 65, 89, 96, 109, 128, 147, 162, 178, 195, 205, 262, 271, 289, 294, 340, 357, 371, 372, 411, 423, 452, 467, 478, 514, 521, 560, 615, 629, 662, 691, 705, 738, 744, 773, 786, 819, 825, 838, 848, 855, 886, 898, 909, 938, 950, 968, 972, 980, 989, 991, 1002, 1011, 1051, 1063, 1065, 1070, 1089, 1100, 1111, 1126, 1128, 1146, 1153, 1169, 1181, 1202, 1212, 1227, 1247, 1262, 1286, 1290, 1297, 1299, 1317, 1328, 1333, 1343, 1360, 1364, 1379, 1381, 1394, 1406, 1407, 1420, 1425, 1459, 1468, 1477, 1489, 1496, 1497, 1505, 1536, 1539, 1567, 1607, 1713, 1738, 1777, 2903, 3004, 3016, 3017, 3019, 3031, 3034, 3038, 3040, 3074, 3080, 3083, 3091, 3094, 3146, 3169, 3212, 3226, 3539, 3597
Zero-point energy: 225.7 kcal/mol
Entropy at 298.15 K (vibrations below 60 cm^-1 counted as 60): 643.1 J/(mol K)
Rotational constants (GHz): 0.277, 0.147, 0.111